## Enthalpies of isomers of C4H8BClO3, calculated (isolated molecules, 298.15 K, machine-learned potential, ±0.8 kJ/mol)

| isomer | relative enthalpy (kJ/mol) |
| --- | --- |
| OB(O)[C@@H](O)/C=C/CCl | 0.0 |
| OB(O)[C@@H](O)/C=C\CCl | 7.2 |